## Isomers, calculated (isolated molecules, 298.15 K, from a machine-learned potential, ±3 kJ/mol)

### C15H10ClNS

isomer: relative enthalpy (kJ/mol)
Clc1ccc(-c2cccnc2-c2cccs2)cc1: 0.0
N#Cc1ccc(CC(=S)c2ccc(Cl)cc2)cc1: 41.6

### C7H8N4O4S2

O=S(=O)(Nc1ncco1)[C@H](CO)c1ncns1: 0.0
COc1cc2nnsc2c(NO)c1S(N)(=O)=O: 185.9
CC(=O)[C@H](S)C(=O)N(C)c1snnc1[N+](=O)[O-]: 311.3